# Tautomeric equilibria (computed, isolated molecules, 298.15 K, from a machine-learned potential, ±0.6 kcal/mol)

tautomer A: tautomer B; ΔH (A to B) (kcal/mol); ΔG (A to B) (kcal/mol)
- C=C(O)Oc1cnccc1S(C)(=O)=O: CC(=O)Oc1cnccc1S(C)(=O)=O; -22.9; -23.4
- C=C(O)Oc1cnccc1[N+](=O)[O-]: CC(=O)Oc1cnccc1[N+](=O)[O-]; -25.2; -25.7
- C=C(O)c1ccncc1-c1ccccc1: CC(=O)c1ccncc1-c1ccccc1; -10.6; -11.3
- C=C(O)c1ccncc1C: CC(=O)c1ccncc1C; -11.1; -11.1